# Tautomeric equilibria, calculated (isolated molecules, 298.15 K, machine-learned potential, ±1.5 kJ/mol)

tautomer A      tautomer B      ΔH (A to B) (kJ/mol)  ΔG (A to B) (kJ/mol)
CC(=O)CNCC(C)C  CC(O)=CNCC(C)C  28                    31
CC(=O)CNCC(C)C  C=C(O)CNCC(C)C  39                    44
C=C(C)CC(=N)CO  C=C(C)CC(N)C=O  -1                    -2
C=C(C)CC(=N)CO  C=C(C)C=C(N)CO  9                     9
C=C(C)CC(=N)CO  C=C(C)CC(N)=CO  11                    10